# Calculated conformers (gas phase, atoms numbered as in the SMILES, hydrogens last, ±0.1 kcal/mol)

## CSC[C@H]1CC[C@@H](S(C)(=O)=O)C[C@@H]1[N+](=O)[O-]

conformer	shape	relative energy (kcal/mol)
1	C1-S2-C3-C4 -61°; S2-C3-C4-C5 180°; C6-C7-S8-C9 -171°; C12-C13-N14-O15 179°; C3 on C4 axial; S8 on C7 equatorial; N14 on C13 axial	0.00
2	C1-S2-C3-C4 -60°; S2-C3-C4-C5 -180°; C6-C7-S8-C9 -66°; C12-C13-N14-O15 172°; C3 on C4 axial; S8 on C7 equatorial; N14 on C13 axial	0.68
3	C1-S2-C3-C4 172°; S2-C3-C4-C5 174°; C6-C7-S8-C9 -170°; C12-C13-N14-O15 5°; C3 on C4 axial; S8 on C7 equatorial; N14 on C13 axial	1.21
4	C1-S2-C3-C4 65°; S2-C3-C4-C5 58°; C6-C7-S8-C9 -64°; C12-C13-N14-O15 170°; C3 on C4 axial; S8 on C7 equatorial; N14 on C13 axial	1.57

## CSC[C@H]1CCCS1

conformer	shape	relative energy (kcal/mol)
1	C1-S2-C3-C4 73°; S2-C3-C4-C5 70°	0.00
2	C1-S2-C3-C4 177°; S2-C3-C4-C5 65°	0.69
3	C1-S2-C3-C4 177°; S2-C3-C4-C5 69°	0.73
4	C1-S2-C3-C4 -65°; S2-C3-C4-C5 -177°	0.99
5	C1-S2-C3-C4 73°; S2-C3-C4-C5 163°	1.24

## CSC[C@H]1NC[C@](F)(Oc2ccccc2)[C@H](/C=N/O)[C@H]1C(F)F

conformer	shape	relative energy (kcal/mol)
1	C1-S2-C3-C4 72°; S2-C3-C4-N5 65°; C6-C7-O9-C10 -174°; C7-O9-C10-C11 -35°; C7-C16-C17-N18 -132°; C3 on C4 equatorial; F8 on C7 axial; O9 on C7 equatorial; C17 on C16 axial; C21 on C20 axial	0.00
2	C1-S2-C3-C4 -84°; S2-C3-C4-N5 70°; C6-C7-O9-C10 -174°; C7-O9-C10-C11 145°; C7-C16-C17-N18 -128°; C3 on C4 equatorial; F8 on C7 axial; O9 on C7 equatorial; C17 on C16 axial; C21 on C20 axial	2.26
3	C1-S2-C3-C4 -87°; S2-C3-C4-N5 70°; C6-C7-O9-C10 44°; C7-O9-C10-C11 -115°; C7-C16-C17-N18 -128°; C3 on C4 equatorial; F8 on C7 axial; O9 on C7 equatorial; C17 on C16 axial; C21 on C20 axial	2.61
4	C1-S2-C3-C4 159°; S2-C3-C4-N5 171°; C6-C7-O9-C10 45°; C7-O9-C10-C11 -114°; C7-C16-C17-N18 -128°; C3 on C4 equatorial; F8 on C7 axial; O9 on C7 equatorial; C17 on C16 axial; C21 on C20 axial	3.28
5	C1-S2-C3-C4 95°; S2-C3-C4-N5 -46°; C6-C7-O9-C10 44°; C7-O9-C10-C11 70°; C7-C16-C17-N18 132°; C3 on C4 equatorial; F8 on C7 axial; O9 on C7 equatorial; C17 on C16 axial; C21 on C20 axial	3.83

## CSC[C@H]1NC[C@@](F)(Oc2ccccc2)[C@H](/C=N/O)[C@H]1C(F)F

conformer	shape	relative energy (kcal/mol)
1	C1-S2-C3-C4 53°; S2-C3-C4-N5 40°; C6-C7-O9-C10 -47°; C7-O9-C10-C11 -74°; C7-C16-C17-N18 -114°; C3 on C4 axial; F8 on C7 axial; O9 on C7 equatorial; C17 on C16 equatorial; C21 on C20 equatorial	0.00
2	C1-S2-C3-C4 80°; S2-C3-C4-N5 72°; C6-C7-O9-C10 -46°; C7-O9-C10-C11 138°; C7-C16-C17-N18 -130°; C3 on C4 equatorial; F8 on C7 equatorial; O9 on C7 axial; C17 on C16 axial; C21 on C20 axial	0.68
3	C1-S2-C3-C4 53°; S2-C3-C4-N5 40°; C6-C7-O9-C10 -43°; C7-O9-C10-C11 -68°; C7-C16-C17-N18 117°; C3 on C4 axial; F8 on C7 axial; O9 on C7 equatorial; C17 on C16 equatorial; C21 on C20 equatorial	2.21
4	C1-S2-C3-C4 162°; S2-C3-C4-N5 59°; C6-C7-O9-C10 -47°; C7-O9-C10-C11 127°; C7-C16-C17-N18 127°; C3 on C4 equatorial; F8 on C7 equatorial; O9 on C7 axial; C17 on C16 axial; C21 on C20 axial	2.23
5	C1-S2-C3-C4 52°; S2-C3-C4-N5 43°; C6-C7-O9-C10 50°; C7-O9-C10-C11 -97°; C7-C16-C17-N18 120°; C3 on C4 axial; F8 on C7 axial; O9 on C7 equatorial; C17 on C16 equatorial; C21 on C20 equatorial	3.29

## CSC[C@H]1OCNC[C@@H]1CCO

conformer	shape	relative energy (kcal/mol)
1	C1-S2-C3-C4 69°; S2-C3-C4-O5 -77°; C8-C9-C10-C11 155°; C9-C10-C11-O12 -54°; C10-C11-O12-H29 84°; C3 on C4 equatorial; C10 on C9 equatorial	0.00
2	C1-S2-C3-C4 -84°; S2-C3-C4-O5 65°; C8-C9-C10-C11 54°; C9-C10-C11-O12 56°; C10-C11-O12-H29 176°; C3 on C4 equatorial; C10 on C9 equatorial	1.56
3	C1-S2-C3-C4 76°; S2-C3-C4-O5 -75°; C8-C9-C10-C11 -66°; C9-C10-C11-O12 -74°; C10-C11-O12-H29 -76°; C3 on C4 equatorial; C10 on C9 equatorial	2.50
4	C1-S2-C3-C4 -81°; S2-C3-C4-O5 71°; C8-C9-C10-C11 -83°; C9-C10-C11-O12 60°; C10-C11-O12-H29 178°; C3 on C4 equatorial; C10 on C9 equatorial	2.54
5	C1-S2-C3-C4 -179°; S2-C3-C4-O5 152°; C8-C9-C10-C11 144°; C9-C10-C11-O12 167°; C10-C11-O12-H29 -69°; C3 on C4 equatorial; C10 on C9 equatorial	3.19

## CSC[C@H]1c2snnc2N[C@H](C#Cc2nncs2)[C@@H]1NOC(N)=O

conformer	shape	relative energy (kcal/mol)
1	C1-S2-C3-C4 -179°; S2-C3-C4-C5 72°; C11-C19-N20-O21 -59°; C19-N20-O21-C22 -117°; N20-O21-C22-N23 175°; hydrogen bond N23-H···N15 2.16 Å	0.00
2	C1-S2-C3-C4 73°; S2-C3-C4-C5 70°; C11-C19-N20-O21 75°; C19-N20-O21-C22 89°; N20-O21-C22-N23 -176°; hydrogen bond N20-H···O24 2.07 Å	0.16
3	C1-S2-C3-C4 -160°; S2-C3-C4-C5 76°; C11-C19-N20-O21 76°; C19-N20-O21-C22 88°; N20-O21-C22-N23 -176°	1.02
4	C1-S2-C3-C4 -159°; S2-C3-C4-C5 74°; C11-C19-N20-O21 73°; C19-N20-O21-C22 -107°; N20-O21-C22-N23 -179°; hydrogen bond N20-H···O24 2.05 Å	1.18
5	C1-S2-C3-C4 77°; S2-C3-C4-C5 -72°; C11-C19-N20-O21 72°; C19-N20-O21-C22 -107°; N20-O21-C22-N23 179°; hydrogen bond N20-H···O24 2.05 Å	1.31